Reaction energies, calculated (isolated molecules, 298.15 K, ±0.7 kcal/mol)

{"reaction": "COC(CCCl)(OC)S(C)(=O)=O + chlorine (ClCl) → COC(OC)(C(Cl)CCl)S(C)(=O)=O + hydrogen chloride (Cl)", "type": "chlorination of a saturated carbon", "delta_h_kcal_per_mol": -24.5}
{"reaction": "COC(CCCl)(OC)S(C)(=O)=O + methane (C) → chloroethane (CCCl) + COC(C)(OC)S(C)(=O)=O", "type": "exchange of groups with methane", "delta_h_kcal_per_mol": 1.6}
{"reaction": "COC(CCCl)OC → C=CC(OC)OC + hydrogen chloride (Cl)", "type": "loss of hydrogen chloride", "delta_h_kcal_per_mol": 16.3}
{"reaction": "COC(CCCl)OC + chlorine (ClCl) → COC(CC(Cl)Cl)OC + hydrogen chloride (Cl)", "type": "chlorination of a saturated carbon", "delta_h_kcal_per_mol": -27.3}
{"reaction": "COC(CCF)(OC)c1ccccc1 + methane (C) → CCC(OC)(OC)c1ccccc1 + fluoromethane (CF)", "type": "exchange of groups with methane", "delta_h_kcal_per_mol": 5.0}
{"reaction": "COC(CCF)(OC)c1ccccc1 + chlorine (ClCl) → COC(CC(F)Cl)(OC)c1ccccc1 + hydrogen chloride (Cl)", "type": "chlorination of a saturated carbon", "delta_h_kcal_per_mol": -30.9}
{"reaction": "COC(CCF)OC + methane (C) → CCCF + COCOC", "type": "exchange of groups with methane", "delta_h_kcal_per_mol": 6.5}
{"reaction": "COC(CCF)OC + chlorine (ClCl) → COC(CCF)OCCl + hydrogen chloride (Cl)", "type": "chlorination of a saturated carbon", "delta_h_kcal_per_mol": -31.6}
{"reaction": "COC(CCN)(OC)c1ccco1 + nitric acid (O[N+](=O)[O-]) → COC(CCN)(OC)c1ccc([N+](=O)[O-])o1 + water (O)", "type": "nitration of the aromatic ring with nitric acid", "delta_h_kcal_per_mol": -24.1}
{"reaction": "COC(CCN)(OC)c1ccco1 + methane (C) → COC(CCN)OC + 2-methylfuran (Cc1ccco1)", "type": "exchange of groups with methane", "delta_h_kcal_per_mol": 2.6}
{"reaction": "COC(CCO)(OC)C(N)=O + water (O) → COC(CCO)(OC)C(=O)O + ammonia (N)", "type": "hydrolysis of the C(=O)-N bond", "delta_h_kcal_per_mol": 5.5}
{"reaction": "COC(CCO)(OC)C(N)=O + methane (C) → 1-propanol (CCCO) + COC(OC)C(N)=O", "type": "exchange of groups with methane", "delta_h_kcal_per_mol": 8.7}
{"reaction": "COC(CCO)(OC)c1ccc(N)cc1 + chlorine (ClCl) → COC(OC)(c1ccc(N)cc1)C(Cl)CO + hydrogen chloride (Cl)", "type": "chlorination of a saturated carbon", "delta_h_kcal_per_mol": -27.3}
{"reaction": "COC(CCO)(OC)c1ccc(N)cc1 + methane (C) → ethanol (CCO) + COC(C)(OC)c1ccc(N)cc1", "type": "exchange of groups with methane", "delta_h_kcal_per_mol": 4.3}
{"reaction": "COC(CCO)OC + chlorine (ClCl) → COC(CCO)OCCl + hydrogen chloride (Cl)", "type": "chlorination of a saturated carbon", "delta_h_kcal_per_mol": -31.4}
{"reaction": "COC(CCO)OC → C=CC(OC)OC + water (O)", "type": "loss of water", "delta_h_kcal_per_mol": 11.4}